**Electron affinities of radicals, calculated (gas phase, 298.15 K, machine-learned potential, ±2 kJ/mol)**

radical	anion	electron affinity (kJ/mol)
[NH]CCCCCC1CC1	[NH-]CCCCCC1CC1	85.7
[NH]CCCCCBr	[NH-]CCCCCBr	103.0
[NH]CCCCCC(F)(F)F	[NH-]CCCCCC(F)(F)F	106.2
NC(=O)[CH]CCCCc1ccccc1	NC(=O)[CH-]CCCCc1ccccc1	162.3
NC(=O)[CH]CCCC=O	NC(=O)[CH-]CCCC=O	170.9
NC(=O)[CH]CCCS	NC(=O)[CH-]CCCS	179.7
NC(=O)CCC[CH]C=O	NC(=O)CCC[CH-]C=O	244.2
NC(=O)CCCC[S]	NC(=O)CCCC[S-]	255.8
[NH]C(=O)CCCCCc1ccccc1	[NH-]C(=O)CCCCCc1ccccc1	294.7
[NH]C(=O)CCCCC=O	[NH-]C(=O)CCCCC=O	300.1
[NH]C(=O)CCCCS	[NH-]C(=O)CCCCS	311.6
NC(=O)CCCCOP([O])(=O)O	NC(=O)CCCCOP(=O)([O-])O	433.7
NC(=O)CCCCOS([O])(=O)=O	NC(=O)CCCCOS(=O)(=O)[O-]	510.5